## Bond dissociation enthalpy by substituent, computed (gas phase, 298.15 K, ±0.02 eV)

substituent,molecule,product,bond dissociation enthalpy (eV)
dimethylamino,CC(=O)Nc1ccc(N(C)C)o1,CC(=O)Nc1[c]cc(N(C)C)o1 + [H],5.198
amino,CC(=O)Nc1ccc(N)o1,CC(=O)Nc1[c]cc(N)o1 + [H],5.205
ethyl,CCc1ccc(NC(C)=O)o1,CCc1c[c]c(NC(C)=O)o1 + [H],5.235
methylthio,CSc1ccc(NC(C)=O)o1,CSc1c[c]c(NC(C)=O)o1 + [H],5.265
methoxy,COc1ccc(NC(C)=O)o1,COc1c[c]c(NC(C)=O)o1 + [H],5.268
cyclopropyl,CC(=O)Nc1ccc(C2CC2)o1,CC(=O)Nc1[c]cc(C2CC2)o1 + [H],5.269
tert-butyl,CC(=O)Nc1ccc(C(C)(C)C)o1,CC(=O)Nc1[c]cc(C(C)(C)C)o1 + [H],5.270
bromo,CC(=O)Nc1ccc(Br)o1,CC(=O)Nc1[c]cc(Br)o1 + [H],5.275
carbamoyl,CC(=O)Nc1ccc(C(N)=O)o1,CC(=O)Nc1[c]cc(C(N)=O)o1 + [H],5.282
ethynyl,C#Cc1ccc(NC(C)=O)o1,C#Cc1c[c]c(NC(C)=O)o1 + [H],5.282
carboxy,CC(=O)Nc1ccc(C(=O)O)o1,CC(=O)Nc1[c]cc(C(=O)O)o1 + [H],5.286
methylsulfonyl,CC(=O)Nc1ccc(S(C)(=O)=O)o1,CC(=O)Nc1[c]cc(S(C)(=O)=O)o1 + [H],5.286

substituent,molecule,product,bond dissociation enthalpy (eV)
2-furyl,O=C(O)C(NC1CC1)c1ccco1,O=[C]O + [CH](NC1CC1)c1ccco1,3.052
4-aminophenyl,Nc1ccc(C(NC2CC2)C(=O)O)cc1,Nc1ccc([CH]NC2CC2)cc1 + O=[C]O,3.212
carbamoyl,NC(=O)C(NC1CC1)C(=O)O,NC(=O)[CH]NC1CC1 + O=[C]O,3.364
difluoromethyl,O=C(O)C(NC1CC1)C(F)F,O=[C]O + FC(F)[CH]NC1CC1,3.627
H,O=C(O)CNC1CC1,O=[C]O + [CH2]NC1CC1,3.722
ethyl,CCC(NC1CC1)C(=O)O,CC[CH]NC1CC1 + O=[C]O,3.726

substituent,molecule,product,bond dissociation enthalpy (eV)
H,COC(CC=O)OC,[CH2]OC(CC=O)OC + [H],4.174
allyl,C=CCC(CC=O)(OC)OC,[CH2]OC(CC=C)(CC=O)OC + [H],4.199
oxiranyl,COC(CC=O)(OC)C1CO1,[CH2]OC(CC=O)(OC)C1CO1 + [H],4.203
isopropenyl,C=C(C)C(CC=O)(OC)OC,[CH2]OC(CC=O)(OC)C(=C)C + [H],4.230
methylsulfinyl,COC(CC=O)(OC)S(C)=O,[CH2]OC(CC=O)(OC)S(C)=O + [H],4.244
amino,COC(N)(CC=O)OC,[CH2]OC(N)(CC=O)OC + [H],4.282